# Calculated geometry (isolated molecules, Å, at the energy minimum)

## CS(=O)(=O)[C@@H]1CC(=O)N(CN)C1, C6H12N2O3S

Rotational constants (GHz): 1.689, 0.489, 0.435

24
CS(=O)(=O)[C@@H]1CC(=O)N(CN)C1
C 1.260 0.169 3.300
S -0.043 -0.439 2.277
O -1.135 0.489 2.345
O -0.259 -1.822 2.588
C 0.644 -0.368 0.637
C 0.908 1.045 0.124
C 0.523 0.978 -1.345
O 0.698 1.847 -2.174
N -0.088 -0.220 -1.569
C -0.807 -0.459 -2.814
N -2.105 0.157 -2.924
C -0.369 -0.964 -0.358
H 0.877 0.134 4.317
H 2.125 -0.481 3.201
H 1.490 1.192 3.019
H 1.550 -0.972 0.655
H 0.247 1.770 0.603
H 1.936 1.376 0.239
H -0.909 -1.536 -2.930
H -0.177 -0.076 -3.612
H -2.734 -0.150 -2.195
H -2.022 1.163 -2.871
H -0.213 -2.030 -0.501
H -1.395 -0.804 -0.013

## CC(=O)OCN(C)C(=O)CC(=O)O, C7H11NO5

Rotational constants (GHz): 1.306, 0.460, 0.392

24
CC(=O)OCN(C)C(=O)CC(=O)O
C -2.712 -0.646 -2.284
C -1.516 -0.031 -1.628
O -0.376 -0.143 -1.994
O -1.873 0.678 -0.531
C -0.790 1.245 0.219
N -0.194 0.275 1.083
C -1.077 -0.380 2.042
C 1.059 -0.232 0.939
O 1.392 -1.215 1.599
C 2.016 0.466 -0.002
C 3.494 0.086 0.077
O 4.306 0.758 -0.499
O 3.823 -0.998 0.767
H -2.428 -1.036 -3.255
H -3.509 0.087 -2.379
H -3.077 -1.457 -1.657
H -0.053 1.659 -0.458
H -1.264 2.029 0.804
H -1.910 0.287 2.248
H -1.461 -1.320 1.649
H -0.527 -0.586 2.954
H 1.692 0.269 -1.025
H 1.977 1.545 0.135
H 3.006 -1.340 1.195

## COCC(=N)P(C)C, C5H12NOP

Rotational constants (GHz): 3.477, 0.874, 0.754

20
COCC(=N)P(C)C
C 1.967 -0.501 -2.809
O 1.655 0.213 -1.634
C 0.387 -0.127 -1.141
C 0.089 0.680 0.102
N 0.901 1.521 0.607
P -1.597 0.480 0.806
C -1.505 -1.294 1.297
C -1.343 1.279 2.428
H 2.951 -0.176 -3.131
H 1.985 -1.578 -2.622
H 1.240 -0.293 -3.599
H 0.343 -1.198 -0.903
H -0.390 0.072 -1.891
H 1.754 1.544 0.044
H -1.529 -1.933 0.416
H -2.386 -1.528 1.895
H -0.611 -1.513 1.881
H -0.456 0.898 2.931
H -1.226 2.351 2.285
H -2.228 1.101 3.039